Conformers, computed (gas phase, atoms numbered as in the SMILES, hydrogens last, from a machine-learned potential, ±0.4 kJ/mol)

**CN(C)C(=O)CC1CC1**

conformer	shape	energy above the lowest (kJ/mol)
1	C1-N2-C4-O5 -4°; N2-C4-C6-C7 -80°; C4-C6-C7-C8 -144°	0.00
2	C1-N2-C4-O5 -6°; N2-C4-C6-C7 -177°; C4-C6-C7-C8 159°	0.62
3	C1-N2-C4-O5 1°; N2-C4-C6-C7 91°; C4-C6-C7-C8 -27°	1.42
4	C1-N2-C4-O5 -2°; N2-C4-C6-C7 -103°; C4-C6-C7-C8 89°	3.65

**CN(C)C(=O)C[C@@H]1CO1**

conformer	shape	energy above the lowest (kJ/mol)
1	C1-N2-C4-O5 164°; N2-C4-C6-C7 92°; C4-C6-C7-C8 30°	0.00
2	C1-N2-C4-O5 3°; N2-C4-C6-C7 -92°; C4-C6-C7-C8 157°	1.22
3	C1-N2-C4-O5 0°; N2-C4-C6-C7 178°; C4-C6-C7-C8 -96°	2.44
4	C1-N2-C4-O5 5°; N2-C4-C6-C7 179°; C4-C6-C7-C8 -97°	2.49
5	C1-N2-C4-O5 -176°; N2-C4-C6-C7 -168°; C4-C6-C7-C8 155°	5.76

**CN(C)C(=O)CCC#N**

conformer	shape	energy above the lowest (kJ/mol)
1	C1-N2-C4-O5 171°; N2-C4-C6-C7 -179°; C4-C6-C7-C8 -180°	0.00
2	C1-N2-C4-O5 6°; N2-C4-C6-C7 167°; C4-C6-C7-C8 -73°	4.65
3	C1-N2-C4-O5 -4°; N2-C4-C6-C7 109°; C4-C6-C7-C8 -70°	5.79
4	C1-N2-C4-O5 -6°; N2-C4-C6-C7 90°; C4-C6-C7-C8 177°	10.63
5	C1-N2-C4-O5 -169°; N2-C4-C6-C7 67°; C4-C6-C7-C8 55°	18.40